Effects of one substituent (calculated, gas phase)

Length of the C-C bond

substituent: molecule, length of the C-C bond (Å)
formyl: O=CCCc1ccc([N+](=O)[O-])cc1, 1.527
amino: NCCc1ccc([N+](=O)[O-])cc1, 1.527
H: CCc1ccc([N+](=O)[O-])cc1, 1.528
chloromethyl: O=[N+]([O-])c1ccc(CCCCl)cc1, 1.531
4-methylphenyl: Cc1ccc(CCc2ccc([N+](=O)[O-])cc2)cc1, 1.540

chloro: FC(F)c1cccc(CCl)c1, 1.494
H: Cc1cccc(C(F)F)c1, 1.502
hydroxy: OCc1cccc(C(F)F)c1, 1.506
4-fluorophenyl: Fc1ccc(Cc2cccc(C(F)F)c2)cc1, 1.508
ethynyl: C#CCc1cccc(C(F)F)c1, 1.512

Length of the N:O bond

substituent: molecule, length of the N:O bond (Å)
carbamoyl: CC(C)(C)c1cc(C(N)=O)no1, 1.383
ethynyl: C#Cc1cc(C(C)(C)C)on1, 1.387
2-hydroxyethyl: CC(C)(C)c1cc(CCO)no1, 1.393
fluoro: CC(C)(C)c1cc(F)no1, 1.395
methoxy: COc1cc(C(C)(C)C)on1, 1.402